Computed electron affinities of radicals (gas phase, 298.15 K, ±1.8 kJ/mol)

radical,anion,electron affinity (kJ/mol)
[NH]Cc1ncco1,[NH-]Cc1ncco1,105.0
[NH]c1coc(N)n1,[NH-]c1coc(N)n1,107.9
[NH]c1coc(C2CC2)n1,[NH-]c1coc(C2CC2)n1,120.3
[NH]c1coc(F)n1,[NH-]c1coc(F)n1,155.4
[NH]c1coc(Br)n1,[NH-]c1coc(Br)n1,162.8
[NH]c1nc(N)co1,[NH-]c1nc(N)co1,165.4
[NH]c1coc(C=O)n1,[NH-]c1coc(C=O)n1,192.8